## Conformers, calculated (isolated molecules, atoms numbered as in the SMILES, hydrogens last, ±0.004 eV)

### CP(C)c1[nH]cc2cccc(NO/C=N/O)c12

| conformer | shape | relative energy (eV) |
| --- | --- | --- |
| 1 | C1-P2-C4-N5 -34°; C10-C11-N12-O13 24°; C11-N12-O13-C14 82°; N12-O13-C14-N15 4°; C14-N15-O16-H31 178° | 0.000 |
| 2 | C1-P2-C4-N5 -37°; C10-C11-N12-O13 26°; C11-N12-O13-C14 -115°; N12-O13-C14-N15 177°; C14-N15-O16-H31 -179° | 0.023 |
| 3 | C1-P2-C4-N5 -86°; C10-C11-N12-O13 -17°; C11-N12-O13-C14 -168°; N12-O13-C14-N15 7°; C14-N15-O16-H31 179° | 0.026 |
| 4 | C1-P2-C4-N5 128°; C10-C11-N12-O13 10°; C11-N12-O13-C14 167°; N12-O13-C14-N15 -8°; C14-N15-O16-H31 -176° | 0.045 |

### CP(C)c1[nH]cc2cccc(NO/C=N\O)c12

| conformer | shape | relative energy (eV) |
| --- | --- | --- |
| 1 | C1-P2-C4-N5 37°; C10-C11-N12-O13 -24°; C11-N12-O13-C14 113°; N12-O13-C14-N15 -178°; C14-N15-O16-H31 -180° | 0.000 |
| 2 | C1-P2-C4-N5 33°; C10-C11-N12-O13 -28°; C11-N12-O13-C14 109°; N12-O13-C14-N15 -170°; C14-N15-O16-H31 1° | 0.082 |
| 3 | C1-P2-C4-N5 -44°; C10-C11-N12-O13 29°; C11-N12-O13-C14 -112°; N12-O13-C14-N15 174°; C14-N15-O16-H31 -1° | 0.083 |
| 4 | C1-P2-C4-N5 129°; C10-C11-N12-O13 -14°; C11-N12-O13-C14 108°; N12-O13-C14-N15 -175°; C14-N15-O16-H31 180° | 0.084 |
| 5 | C1-P2-C4-N5 40°; C10-C11-N12-O13 -26°; C11-N12-O13-C14 -69°; N12-O13-C14-N15 -179°; C14-N15-O16-H31 -180° | 0.119 |

### C=C[C@@H](CO)C[C@H](C=C)SC

| conformer | shape | relative energy (eV) |
| --- | --- | --- |
| 1 | C1-C2-C3-C4 111°; C2-C3-C4-O5 -63°; C3-C4-O5-H18 48°; C2-C3-C6-C7 60°; C3-C6-C7-C8 -176° | 0.000 |
| 2 | C1-C2-C3-C4 119°; C2-C3-C4-O5 -179°; C3-C4-O5-H18 65°; C2-C3-C6-C7 64°; C3-C6-C7-C8 -174° | 0.015 |
| 3 | C1-C2-C3-C4 115°; C2-C3-C4-O5 -166°; C3-C4-O5-H18 -83°; C2-C3-C6-C7 174°; C3-C6-C7-C8 -146° | 0.047 |
| 4 | C1-C2-C3-C4 -25°; C2-C3-C4-O5 -61°; C3-C4-O5-H18 52°; C2-C3-C6-C7 52°; C3-C6-C7-C8 -179° | 0.047 |
| 5 | C1-C2-C3-C4 121°; C2-C3-C4-O5 69°; C3-C4-O5-H18 -174°; C2-C3-C6-C7 -179°; C3-C6-C7-C8 -58° | 0.048 |

### C#C[C@@H]1C[C@@H]1OCC

| conformer | shape | relative energy (eV) |
| --- | --- | --- |
| 1 | C4-C5-O6-C7 -153°; C5-O6-C7-C8 175° | 0.000 |
| 2 | C4-C5-O6-C7 81°; C5-O6-C7-C8 -179° | 0.070 |
| 3 | C4-C5-O6-C7 -171°; C5-O6-C7-C8 72° | 0.081 |
| 4 | C4-C5-O6-C7 75°; C5-O6-C7-C8 71° | 0.113 |
| 5 | C4-C5-O6-C7 94°; C5-O6-C7-C8 -73° | 0.131 |